# Conformers, calculated (gas phase, atoms numbered as in the SMILES, hydrogens last, ±0.4 kJ/mol)

## O=C(O)[C@H](NBr)c1ccc([N+](=O)[O-])cc1

conformer	shape	ΔE (kJ/mol)
1	O1-C2-O3-H16 1°; O1-C2-C4-N5 30°; C2-C4-N5-Br6 65°; C2-C4-C7-C8 -133°; C9-C10-N11-O12 1°	0.0
2	O1-C2-O3-H16 0°; O1-C2-C4-N5 -15°; C2-C4-N5-Br6 159°; C2-C4-C7-C8 -97°; C9-C10-N11-O12 -3°	1.7
3	O1-C2-O3-H16 1°; O1-C2-C4-N5 37°; C2-C4-N5-Br6 -174°; C2-C4-C7-C8 56°; C9-C10-N11-O12 0°	3.5
4	O1-C2-O3-H16 1°; O1-C2-C4-N5 30°; C2-C4-N5-Br6 71°; C2-C4-C7-C8 -116°; C9-C10-N11-O12 0°	6.9
5	O1-C2-O3-H16 1°; O1-C2-C4-N5 -146°; C2-C4-N5-Br6 68°; C2-C4-C7-C8 74°; C9-C10-N11-O12 0°	8.3

## O=C(O)[C@H](NC(F)F)Oc1ccccc1

conformer	shape	ΔE (kJ/mol)
1	O1-C2-O3-H16 2°; O1-C2-C4-N5 25°; C2-C4-N5-C6 178°; C4-N5-C6-F7 81°; C2-C4-O9-C10 -126°	0.0
2	O1-C2-O3-H16 0°; O1-C2-C4-N5 -123°; C2-C4-N5-C6 173°; C4-N5-C6-F7 -68°; C2-C4-O9-C10 -80°	2.1
3	O1-C2-O3-H16 -2°; O1-C2-C4-N5 72°; C2-C4-N5-C6 175°; C4-N5-C6-F7 -68°; C2-C4-O9-C10 -71°	2.6
4	O1-C2-O3-H16 176°; O1-C2-C4-N5 -42°; C2-C4-N5-C6 81°; C4-N5-C6-F7 -177°; C2-C4-O9-C10 -159°	6.5
5	O1-C2-O3-H16 1°; O1-C2-C4-N5 -41°; C2-C4-N5-C6 -79°; C4-N5-C6-F7 177°; C2-C4-O9-C10 -155°	7.9